**Conformers, computed (gas phase, atoms numbered as in the SMILES, hydrogens last, machine-learned potential, ±0.1 kcal/mol)**

CC(=O)NC/C=C\C(=O)CC(F)(F)F

conformer  shape                                                                                                                      energy above the lowest (kcal/mol)
1          C1-C2-N4-C5 -176°; C2-N4-C5-C6 75°; N4-C5-C6-C7 76°; C6-C7-C8-O9 -18°; C7-C8-C10-C11 -71°; hydrogen bond N4-H···O9 2.29 Å  0.00
2          C1-C2-N4-C5 -174°; C2-N4-C5-C6 72°; N4-C5-C6-C7 75°; C6-C7-C8-O9 -15°; C7-C8-C10-C11 -70°; hydrogen bond N4-H···O9 2.29 Å  0.00
3          C1-C2-N4-C5 -174°; C2-N4-C5-C6 73°; N4-C5-C6-C7 74°; C6-C7-C8-O9 -14°; C7-C8-C10-C11 81°; hydrogen bond N4-H···O9 2.29 Å   0.05
4          C1-C2-N4-C5 -173°; C2-N4-C5-C6 72°; N4-C5-C6-C7 74°; C6-C7-C8-O9 -13°; C7-C8-C10-C11 81°; hydrogen bond N4-H···O9 2.30 Å   0.05

CS(=O)(=O)CON=O

conformer  shape                                                  energy above the lowest (kcal/mol)
1          C1-S2-C5-O6 61°; S2-C5-O6-N7 93°; C5-O6-N7-O8 -173°    0.00
2          C1-S2-C5-O6 -60°; S2-C5-O6-N7 107°; C5-O6-N7-O8 -179°  1.64
3          C1-S2-C5-O6 -171°; S2-C5-O6-N7 93°; C5-O6-N7-O8 -174°  3.24
4          C1-S2-C5-O6 180°; S2-C5-O6-N7 179°; C5-O6-N7-O8 180°   6.64

C=CC/C=C\c1cccc(C#N)c1

conformer  shape                                                  energy above the lowest (kcal/mol)
1          C1-C2-C3-C4 -9°; C2-C3-C4-C5 103°; C4-C5-C6-C7 143°    0.00
2          C1-C2-C3-C4 -10°; C2-C3-C4-C5 104°; C4-C5-C6-C7 -39°   0.12
3          C1-C2-C3-C4 -128°; C2-C3-C4-C5 107°; C4-C5-C6-C7 140°  0.51
4          C1-C2-C3-C4 117°; C2-C3-C4-C5 110°; C4-C5-C6-C7 140°   1.03

CC(=O)C[C@@](O)(C#N)Cc1ccccc1

conformer  shape                                                                                                                          energy above the lowest (kcal/mol)
1          C1-C2-C4-C5 -159°; C2-C4-C5-O6 -59°; C4-C5-O6-H21 54°; C4-C5-C9-C10 -56°; C5-C9-C10-C11 -82°; hydrogen bond O6-H···O3 1.94 Å   0.00
2          C1-C2-C4-C5 -161°; C2-C4-C5-O6 -57°; C4-C5-O6-H21 52°; C4-C5-C9-C10 53°; C5-C9-C10-C11 74°; hydrogen bond O6-H···O3 1.93 Å     0.21
3          C1-C2-C4-C5 160°; C2-C4-C5-O6 63°; C4-C5-O6-H21 -56°; C4-C5-C9-C10 -45°; C5-C9-C10-C11 102°; hydrogen bond O6-H···O3 2.01 Å    0.60
4          C1-C2-C4-C5 -160°; C2-C4-C5-O6 -58°; C4-C5-O6-H21 54°; C4-C5-C9-C10 -177°; C5-C9-C10-C11 -83°; hydrogen bond O6-H···O3 1.94 Å  1.08

O=C(O)C[C@@H]1CC[C@@H]1Cc1ccccc1

conformer  shape                                                                                         energy above the lowest (kcal/mol)
1          O1-C2-O3-H16 -3°; O1-C2-C4-C5 21°; C2-C4-C5-C6 -179°; C7-C8-C9-C10 -173°; C8-C9-C10-C11 -45°  0.00
2          O1-C2-O3-H16 0°; O1-C2-C4-C5 -4°; C2-C4-C5-C6 174°; C7-C8-C9-C10 74°; C8-C9-C10-C11 -102°     0.04
3          O1-C2-O3-H16 1°; O1-C2-C4-C5 16°; C2-C4-C5-C6 176°; C7-C8-C9-C10 65°; C8-C9-C10-C11 83°       0.29
4          O1-C2-O3-H16 -1°; O1-C2-C4-C5 -8°; C2-C4-C5-C6 -74°; C7-C8-C9-C10 -171°; C8-C9-C10-C11 125°   0.65
5          O1-C2-O3-H16 0°; O1-C2-C4-C5 -8°; C2-C4-C5-C6 -69°; C7-C8-C9-C10 73°; C8-C9-C10-C11 -102°     0.76

O=C(O)C[C@@H]1CC[C@H]1Cc1ccccc1

conformer  shape                                                                                          energy above the lowest (kcal/mol)
1          O1-C2-O3-H16 -7°; O1-C2-C4-C5 64°; C2-C4-C5-C6 -177°; C7-C8-C9-C10 -179°; C8-C9-C10-C11 -108°  0.00
2          O1-C2-O3-H16 1°; O1-C2-C4-C5 8°; C2-C4-C5-C6 179°; C7-C8-C9-C10 49°; C8-C9-C10-C11 -90°        0.21
3          O1-C2-O3-H16 0°; O1-C2-C4-C5 108°; C2-C4-C5-C6 -65°; C7-C8-C9-C10 167°; C8-C9-C10-C11 77°      0.47
4          O1-C2-O3-H16 0°; O1-C2-C4-C5 4°; C2-C4-C5-C6 55°; C7-C8-C9-C10 166°; C8-C9-C10-C11 71°         0.56
5          O1-C2-O3-H16 0°; O1-C2-C4-C5 7°; C2-C4-C5-C6 179°; C7-C8-C9-C10 -67°; C8-C9-C10-C11 95°        0.74